Computed enthalpies of isomers (isolated molecules, 298.15 K, from a machine-learned potential, ±0.01 eV)

**C6H8O4S**

isomer	enthalpy above the lowest of these (eV)
CS(=O)(=O)/C=C\C(C=O)C=O	0.000
CS(=O)(=O)/C=C/C(C=O)C=O	0.091

**C8H12O3**

isomer	enthalpy above the lowest of these (eV)
O=C[C@@H]1C[C@H](CO)CCC1=O	0.000
O=C[C@@H]1C[C@@H](CO)CCC1=O	0.011

**C11H19N**

isomer	enthalpy above the lowest of these (eV)
CN(C)[C@@H]1CCC=C[C@H]1C1CC1	0.000
CN(C)[C@@H]1CCC=C[C@@H]1C1CC1	0.057

**C6H9ClN2O4**

isomer	enthalpy above the lowest of these (eV)
CC(=O)N[C@@]1([N+](=O)[O-])CC[C@@H](Cl)O1	0.000
CC(=O)N[C@@]1([N+](=O)[O-])CC[C@H](Cl)O1	0.088

**C16H21N5OS2**

isomer	enthalpy above the lowest of these (eV)
ON[C@@H]1CSC[C@H](/C=N/[C@H]2CCCc3cnc4[nH]ncc4c3S2)C1	0.000
ON[C@@H]1CSC[C@@H](/C=N/[C@@H]2CCCc3cnc4[nH]ncc4c3S2)C1	0.141
ON[C@@H]1CSC[C@@H](/C=N/[C@H]2CCCc3cnc4[nH]ncc4c3S2)C1	0.212
ON[C@@H]1CSC[C@@H](/C=N\[C@@H]2CCCc3cnc4[nH]ncc4c3S2)C1	0.410

**C5H7ClO2**

isomer	enthalpy above the lowest of these (eV)
CC(=O)/C=C(\O)CCl	0.000
CC(=O)/C=C(/O)CCl	0.343

**C8H15BO4**

isomer	enthalpy above the lowest of these (eV)
COC(=O)[C@@H]1CCC[C@@H](B(O)O)C1	0.000
COC(=O)[C@@H]1CCC[C@H](B(O)O)C1	0.005

**C12H18N2O2**

isomer	enthalpy above the lowest of these (eV)
CCOc1ccc(C)c(/C=N/O)c1CNC	0.000
CCOc1ccc(C)c(/C=N\O)c1CNC	0.038